Tautomeric equilibria, calculated (isolated molecules, 298.15 K, machine-learned potential, ±2 kJ/mol)

tautomer A: tautomer B; ΔH (A to B) (kJ/mol); ΔG (A to B) (kJ/mol)
- CCCC(=O)C=CCN(C)C: CCC=C(O)C=CCN(C)C; 25; 30
- CCCC(=O)C=CCNC(C)=O: CCC=C(O)C=CCN=C(C)O; 95; 100
- CCCC(=O)C=CCNC(C)=O: C=C(O)NCC=CC(=O)CCC; 105; 108
- CCCC(=O)C=CCNC(C)=O: CCCC(=O)C=CCN=C(C)O; 53; 54
- CCCC(=O)C=CCNC(C)=O: CCC=C(O)C=CCNC(C)=O; 39; 38
- CCCC(=O)C=CCS: CCC=C(O)C=CCS; 37; 36